Calculated electron affinities of radicals (gas phase, 298.15 K, machine-learned potential, ±0.02 eV)

radical: anion; electron affinity (eV)
- [O]C(=O)C1CNCSC1: O=C([O-])C1CNCSC1; 3.733
- O=C(O)[C]1CNCSC1: O=C(O)[C-]1CNCSC1; 2.019
- O=C1[CH]CC1B(O)O: O=C1[CH-]CC1B(O)O; 2.195
- O=C1CC[C]1B(O)O: O=C1CC[C-]1B(O)O; 2.449
- [O]B(O)C1CCC1=O: O=C1CCC1B([O-])O; 3.436
- [NH]Nc1[nH]cnc1O: [NH-]Nc1[nH]cnc1O; 0.737
- N[N]c1[nH]cnc1O: N[N-]c1[nH]cnc1O; 0.829
- NNC1=C(O)N=C[N]1: NNc1[n-]cnc1O; 1.814
- NNc1[nH]cnc1[O]: NNc1[nH]cnc1[O-]; 1.545
- [O]S(=O)(=O)OC[SiH3]: O=S(=O)([O-])OC[SiH3]; 5.007
- C=CS(=O)(=O)[CH]CCC: C=CS(=O)(=O)[CH-]CCC; 2.136
- CN(C)C([NH])CCl: CN(C)C([NH-])CCl; 1.496
- [O]CCn1cccc1: [O-]CCn1cccc1; 2.300
- CC[C](N)C(=O)OCN: CC[C-](N)C(=O)OCN; 0.983
- CCC([NH])C(=O)OCN: CCC([NH-])C(=O)OCN; 1.278
- [C]#CCC1NC1C#C: [C-]#CCC1NC1C#C; 3.402
- C#CCC1[N]C1C#C: C#CCC1[N-]C1C#C; 1.604
- [C]#CC1NC1CC#C: [C-]#CC1NC1CC#C; 3.283